# Reaction energies, calculated (isolated molecules, 298.15 K, ±0.5 to 1.2 kcal/mol)

| reaction | ΔH (kcal/mol) | ΔG (kcal/mol) |
| --- | --- | --- |
| O=C(O)CC=NCC1CC1 → CC=NCC1CC1 + O=C=O (carbon dioxide) | -6.8 | -18.1 |
| O=C(O)CC=NCC1CC1 + ClCl (chlorine) → O=C(O)CC=NCC1CC1Cl + Cl (hydrogen chloride) | -28.1 | -27.2 |
| CCC(O)C#N + ClCl (chlorine) → CCC(O)(Cl)C#N + Cl (hydrogen chloride) | -29.7 | -28.8 |
| CCC(O)C#N + ClCl (chlorine) → CC(Cl)C(O)C#N + Cl (hydrogen chloride) | -30.3 | -29.3 |
| Cc1ccc(CCO)o1 + ClCl (chlorine) → Cc1oc(CCO)cc1Cl + Cl (hydrogen chloride) | -26.6 | -26.0 |
| Cc1ccc(CCO)o1 + ClCl (chlorine) → OCCc1ccc(CCl)o1 + Cl (hydrogen chloride) | -25.9 | -25.4 |
| CC(=O)OCOc1cccc(C)c1 + ClCl (chlorine) → Cc1cccc(OCOC(=O)CCl)c1 + Cl (hydrogen chloride) | -22.6 | -21.7 |
| CC(=O)OCOc1cccc(C)c1 + ClCl (chlorine) → CC(=O)OCOc1cc(C)cc(Cl)c1 + Cl (hydrogen chloride) | -29.6 | -29.0 |
| COC(C(N)=O)C(Cl)(C(C)C)C(S)COCNc1cnn[nH]1 → COC(C(N)=O)=C(C(C)C)C(S)COCNc1cnn[nH]1 + Cl (hydrogen chloride) | 8.7 | -2.7 |
| COC(C(N)=O)C(Cl)(C(C)C)C(S)COCNc1cnn[nH]1 + O[N+](=O)[O-] (nitric acid) → COC(C(N)=O)C(Cl)(C(C)C)C(S)COCNc1[nH]nnc1[N+](=O)[O-] + O (water) | -28.2 | -26.6 |
| COCC=CC(O)N(C)C + ClCl (chlorine) → COCC=CC(O)(Cl)N(C)C + Cl (hydrogen chloride) | -35.0 | -34.7 |
| COCC=CC(O)N(C)C + O (water) → COCCC(O)C(O)N(C)C | -16.2 | -3.9 |
| Oc1cccc(F)c1 + ClCl (chlorine) → Oc1cccc(F)c1Cl + Cl (hydrogen chloride) | -28.1 | -27.4 |
| Oc1cccc(F)c1 + O[N+](=O)[O-] (nitric acid) → O=[N+]([O-])c1ccc(O)cc1F + O (water) | -23.9 | -22.5 |
| CC(C)(C)CC(=O)C=CCC#N + O (water) → CC(C)(C)CC(=O)C=CCC(N)=O | -19.3 | -7.0 |
| CC(C)(C)CC(=O)C=CCC#N + BrBr (bromine) → CC(C)(C)CC(=O)C(Br)C(Br)CC#N | -25.7 | -13.5 |
| C#CCCC(N)O + C (methane) → C#CC (propyne) + CCC(N)O | 2.7 | 1.4 |
| C#CCCC(N)O → C#CCC=CN + O (water) | 12.1 | 0.9 |
| CSC(O)C(=O)OCF + C (methane) → CSC(C)O + O=COCF | 6.3 | 3.9 |
| CSC(O)C(=O)OCF + ClCl (chlorine) → CSC(O)(Cl)C(=O)OCF + Cl (hydrogen chloride) | -27.2 | -26.4 |
| CC(=O)NC1COC(C2CC2)C1 + [H][H] (hydrogen) → CCCC1CC(NC(C)=O)CO1 | -35.7 | -28.0 |
| CC(=O)NC1COC(C2CC2)C1 + ClCl (chlorine) → CC(=O)NC1COC(C2CC2)C1Cl + Cl (hydrogen chloride) | -29.8 | -29.1 |